**Conformers, calculated (isolated molecules, atoms numbered as in the SMILES, hydrogens last, ±0.004 eV)**

C[S@](=O)[C@H]1CN1c1ccc(N)cc1:

conformer: shape, relative energy (eV)
- 1: C1-S2-C4-C5 -142°; C5-N6-C7-C8 -121°; C9-C10-N11-H22 156°, 0.000
- 2: C1-S2-C4-C5 -144°; C5-N6-C7-C8 143°; C9-C10-N11-H22 -26°, 0.077
- 3: C1-S2-C4-C5 -143°; C5-N6-C7-C8 148°; C9-C10-N11-H22 -156°, 0.077
- 4: C1-S2-C4-C5 -144°; C5-N6-C7-C8 -36°; C9-C10-N11-H22 -27°, 0.077
- 5: C1-S2-C4-C5 -160°; C5-N6-C7-C8 157°; C9-C10-N11-H22 -157°, 0.130

C[S@](=O)[C@@H]1CN1c1ccc(N)cc1:

- 1: C1-S2-C4-C5 126°; C5-N6-C7-C8 -58°; C9-C10-N11-H22 156°, 0.000
- 2: C1-S2-C4-C5 -89°; C5-N6-C7-C8 -138°; C9-C10-N11-H22 155°, 0.067
- 3: C1-S2-C4-C5 125°; C5-N6-C7-C8 -152°; C9-C10-N11-H22 156°, 0.080
- 4: C1-S2-C4-C5 -92°; C5-N6-C7-C8 -148°; C9-C10-N11-H22 -156°, 0.146

C[S@](=O)[C@@H]1CN1c1ccccc1:

- 1: C1-S2-C4-C5 127°; C5-N6-C7-C8 127°, 0.000
- 2: C1-S2-C4-C5 -88°; C5-N6-C7-C8 48°, 0.075
- 3: C1-S2-C4-C5 125°; C5-N6-C7-C8 -165°, 0.120
- 4: C1-S2-C4-C5 144°; C5-N6-C7-C8 25°, 0.181
- 5: C1-S2-C4-C5 10°; C5-N6-C7-C8 46°, 0.215

C[S@](=O)[C@H]1CN1c1ccco1:

- 1: C1-S2-C4-C5 -146°; C5-N6-C7-C8 38°, 0.000
- 2: C1-S2-C4-C5 -144°; C5-N6-C7-C8 150°, 0.014
- 3: C1-S2-C4-C5 -143°; C5-N6-C7-C8 -164°, 0.126